# Bond dissociation enthalpies (calculated, isolated molecules, 298.15 K, from a machine-learned potential, ±0.02 eV)

## COc1ccc(C(C=O)C=CC(F)(F)F)cc1

bond	radicals formed	bond dissociation enthalpy (eV)
C-O	[CH3] (methyl radical) + [O]c1ccc(C(C=O)C=CC(F)(F)F)cc1	2.885
C-O	C[O] (methoxy radical) + O=CC(C=CC(F)(F)F)c1cc[c]cc1	4.446
C-C	COc1cc[c]cc1 + O=C[CH]C=CC(F)(F)F	3.662
C-C	COc1ccc([CH]C=CC(F)(F)F)cc1 + [CH]=O (formyl radical)	2.733
C-C	COc1ccc([CH]C=O)cc1 + [CH]=CC(F)(F)F	3.608
C-C	[CH]=CC(C=O)c1ccc(OC)cc1 + F[C](F)F	4.788
C-F	COc1ccc(C(C=O)C=C[C](F)F)cc1 + [F] (fluorine atom)	5.043
C-H	[CH2]Oc1ccc(C(C=O)C=CC(F)(F)F)cc1 + [H] (hydrogen atom)	4.251
C-H	COc1[c]cc(C(C=O)C=CC(F)(F)F)cc1 + [H] (hydrogen atom)	4.894
C-H	COc1c[c]c(C(C=O)C=CC(F)(F)F)cc1 + [H] (hydrogen atom)	4.896
C-H	COc1ccc([C](C=O)C=CC(F)(F)F)cc1 + [H] (hydrogen atom)	3.288
C-H	COc1ccc(C([C]=O)C=CC(F)(F)F)cc1 + [H] (hydrogen atom)	3.923
C-H	COc1ccc(C([C]=CC(F)(F)F)C=O)cc1 + [H] (hydrogen atom)	4.787
C-H	COc1ccc(C(C=O)C=[C]C(F)(F)F)cc1 + [H] (hydrogen atom)	4.960

## COc1ccc(C(C=O)C=CN(C)C)cc1

bond	radicals formed	bond dissociation enthalpy (eV)
C-O	[CH3] (methyl radical) + CN(C)C=CC(C=O)c1ccc([O])cc1	2.801
C-O	C[O] (methoxy radical) + CN(C)C=CC(C=O)c1cc[c]cc1	4.423
C-C	COc1cc[c]cc1 + CN(C)C=C[CH]C=O	3.337
C-C	COc1ccc([CH]C=CN(C)C)cc1 + [CH]=O (formyl radical)	2.573
C-C	COc1ccc([CH]C=O)cc1 + [CH]=CN(C)C	3.567
C-N	[CH]=CC(C=O)c1ccc(OC)cc1 + C[N]C	4.186
C-N	C[N]C=CC(C=O)c1ccc(OC)cc1 + [CH3] (methyl radical)	2.898
C-H	[CH2]Oc1ccc(C(C=O)C=CN(C)C)cc1 + [H] (hydrogen atom)	4.234
C-H	COc1[c]cc(C(C=O)C=CN(C)C)cc1 + [H] (hydrogen atom)	4.878
C-H	COc1c[c]c(C(C=O)C=CN(C)C)cc1 + [H] (hydrogen atom)	4.881
C-H	COc1ccc([C](C=O)C=CN(C)C)cc1 + [H] (hydrogen atom)	3.017
C-H	COc1ccc(C([C]=O)C=CN(C)C)cc1 + [H] (hydrogen atom)	3.868
C-H	COc1ccc(C([C]=CN(C)C)C=O)cc1 + [H] (hydrogen atom)	4.795
C-H	COc1ccc(C(C=O)C=[C]N(C)C)cc1 + [H] (hydrogen atom)	4.556
C-H	[CH2]N(C)C=CC(C=O)c1ccc(OC)cc1 + [H] (hydrogen atom)	3.980

## CP(C)C(C=O)C=CN

bond	radicals formed	bond dissociation enthalpy (eV)
C-P	[CH3] (methyl radical) + C[P]C(C=O)C=CN	3.227
C-P	C[P]C + NC=C[CH]C=O	1.947
C-C	CP(C)[CH]C=CN + [CH]=O (formyl radical)	2.839
C-C	CP(C)[CH]C=O + [CH]=CN	3.927
C-N	[CH]=CC(C=O)P(C)C + [NH2] (amino radical)	4.473
C-H	[CH2]P(C)C(C=O)C=CN + [H] (hydrogen atom)	4.244
C-H	CP(C)[C](C=O)C=CN + [H] (hydrogen atom)	3.161
C-H	CP(C)C([C]=O)C=CN + [H] (hydrogen atom)	3.926
C-H	CP(C)C([C]=CN)C=O + [H] (hydrogen atom)	4.777
C-H	CP(C)C(C=O)C=[C]N + [H] (hydrogen atom)	4.651
N-H	CP(C)C(C=O)C=C[NH] + [H] (hydrogen atom)	3.819

## CP(C)C(C=O)C=COc1ccccc1

bond	radicals formed	bond dissociation enthalpy (eV)
C-P	[CH3] (methyl radical) + C[P]C(C=O)C=COc1ccccc1	3.250
C-P	C[P]C + O=C[CH]C=COc1ccccc1	2.299
C-C	CP(C)[CH]C=COc1ccccc1 + [CH]=O (formyl radical)	2.968
C-C	CP(C)[CH]C=O + [CH]=COc1ccccc1	4.022
C-O	[CH]=CC(C=O)P(C)C + [O]c1ccccc1 (phenoxy radical)	3.520
C-O	CP(C)C(C=O)C=C[O] + [c]1ccccc1 (phenyl radical)	3.291
C-H	[CH2]P(C)C(C=O)C=COc1ccccc1 + [H] (hydrogen atom)	4.279
C-H	CP(C)[C](C=O)C=COc1ccccc1 + [H] (hydrogen atom)	3.504
C-H	CP(C)C([C]=O)C=COc1ccccc1 + [H] (hydrogen atom)	3.907
C-H	CP(C)C([C]=COc1ccccc1)C=O + [H] (hydrogen atom)	4.892
C-H	CP(C)C(C=O)C=[C]Oc1ccccc1 + [H] (hydrogen atom)	4.746
C-H	CP(C)C(C=O)C=COc1[c]cccc1 + [H] (hydrogen atom)	4.902
C-H	CP(C)C(C=O)C=COc1c[c]ccc1 + [H] (hydrogen atom)	4.886
C-H	CP(C)C(C=O)C=COc1cc[c]cc1 + [H] (hydrogen atom)	4.931

## CP(C)C(C=O)C=C[N+](=O)[O-]

bond	radicals formed	bond dissociation enthalpy (eV)
C-P	[CH3] (methyl radical) + C[P]C(C=O)C=C[N+](=O)[O-]	3.241
C-P	C[P]C + O=C[CH]C=C[N+](=O)[O-]	2.428
C-C	CP(C)[CH]C=C[N+](=O)[O-] + [CH]=O (formyl radical)	2.812
C-C	CP(C)[CH]C=O + [CH]=C[N+](=O)[O-]	3.953
C-H	[CH2]P(C)C(C=O)C=C[N+](=O)[O-] + [H] (hydrogen atom)	4.251
C-H	CP(C)[C](C=O)C=C[N+](=O)[O-] + [H] (hydrogen atom)	3.475
C-H	CP(C)C([C]=O)C=C[N+](=O)[O-] + [H] (hydrogen atom)	3.924
C-H	CP(C)C([C]=C[N+](=O)[O-])C=O + [H] (hydrogen atom)	4.732
C-H	CP(C)C(C=O)C=[C][N+](=O)[O-] + [H] (hydrogen atom)	5.016
C-N	[CH]=CC(C=O)P(C)C + O=[N+][O-]	3.093

## CP(C)C=CCC=O

bond	radicals formed	bond dissociation enthalpy (eV)
C-P	[CH3] (methyl radical) + C[P]C=CCC=O	3.025
C-P	C[P]C + [CH]=CCC=O	3.662
C-C	[CH]=CP(C)C + [CH2]C=O	3.987
C-C	[CH2]C=CP(C)C + [CH]=O (formyl radical)	2.939
C-H	[CH2]P(C)C=CCC=O + [H] (hydrogen atom)	4.243
C-H	CP(C)[C]=CCC=O + [H] (hydrogen atom)	4.421
C-H	CP(C)C=[C]CC=O + [H] (hydrogen atom)	4.625
C-H	CP(C)C=C[CH]C=O + [H] (hydrogen atom)	3.379
C-H	CP(C)C=CC[C]=O + [H] (hydrogen atom)	3.872